Distorted molecules, calculated positions (Å) and forces (eV/Å, ±0.009). Atoms in the order of the SMILES, hydrogens last

O=C(CF)C(=O)c1ccc(Cl)cc1

Energy above the relaxed shape: 1.18 eV

19
positions, forces
O 1.40 1.88 -0.97 1.02 16.73 9.72
C 1.34 0.96 -1.50 -0.85 -15.39 -8.94
C 2.24 0.63 -2.67 0.13 -0.67 -0.60
F 3.18 1.61 -2.82 -0.03 0.08 0.09
C 0.30 -0.12 -1.21 -0.12 -0.61 -0.18
O 0.05 -0.89 -2.12 -0.15 -0.14 -0.05
C -0.38 -0.21 0.11 -0.08 -0.04 0.00
C 0.05 0.50 1.23 0.00 -0.01 -0.03
C -0.60 0.33 2.45 -0.02 0.00 0.03
C -1.69 -0.53 2.53 0.01 0.01 -0.03
Cl -2.51 -0.72 4.03 0.00 0.00 0.00
C -2.13 -1.24 1.41 -0.04 -0.01 0.04
C -1.47 -1.08 0.21 0.00 0.03 0.01
H 1.65 0.55 -3.58 0.05 -0.01 -0.04
H 2.74 -0.33 -2.50 0.04 0.01 -0.05
H 0.88 1.18 1.17 0.01 0.01 0.03
H -0.28 0.87 3.33 0.00 0.00 0.01
H -2.98 -1.90 1.50 0.02 0.01 0.00
H -1.78 -1.63 -0.67 0.01 0.00 -0.01

CC(=O)C[C@@H]1C[C@@H]1c1cccs1

Energy above the relaxed shape: 0.43 eV

24
positions, forces
C -0.75 2.41 -1.25 -0.87 1.66 -1.42
C 0.51 1.70 -0.91 0.02 0.30 0.63
O 1.35 2.20 -0.20 0.15 -0.02 -0.05
C 0.63 0.34 -1.46 1.25 -1.78 -2.27
C 1.69 -0.53 -0.75 0.63 1.00 -1.39
C 1.59 -2.02 -0.76 -1.42 0.92 0.94
C 1.32 -1.18 0.51 1.11 -0.74 0.33
C -0.02 -1.01 1.10 0.14 0.52 0.01
C -0.47 0.07 1.83 1.03 -0.16 -0.15
C -1.80 -0.07 2.22 -1.50 -0.65 -0.12
C -2.41 -1.22 1.77 1.06 -0.62 -0.41
S -1.21 -2.19 0.87 -1.63 0.52 0.73
H -1.60 1.97 -0.75 -0.15 -0.15 0.55
H -0.68 3.50 -1.03 -0.04 -0.88 0.12
H -1.03 2.32 -2.32 0.49 -0.10 0.56
H 0.87 0.45 -2.62 -0.21 -0.18 2.14
H -0.30 -0.23 -1.48 -0.27 0.37 0.16
H 2.71 -0.14 -0.83 -0.48 0.01 0.18
H 0.72 -2.47 -1.21 -0.22 -0.04 -0.19
H 2.44 -2.64 -0.75 0.89 -0.33 -0.09
H 2.14 -1.24 1.24 -0.37 0.05 -0.17
H 0.17 0.90 2.09 -0.05 -0.07 -0.11
H -2.36 0.65 2.80 0.08 0.20 0.13
H -3.41 -1.59 1.94 0.37 0.17 -0.10